Deprotonation enthalpies, computed (gas phase, 298.15 K, from a machine-learned potential, ±0.02 eV)

CCSSCC=O:

| ion formed | atom | deprotonation enthalpy (eV) |
| --- | --- | --- |
| CCSS[CH-]C=O | C | 14.892 |

CP(C)CC(O)(O)c1ccc(C(F)(F)F)cc1:

| ion formed | atom | deprotonation enthalpy (eV) |
| --- | --- | --- |
| CP(C)CC([O-])(O)c1ccc(C(F)(F)F)cc1 | O | 15.092 |

CSCC(=O)Nc1cccc(C(C)(C)C)c1:

| ion formed | atom | deprotonation enthalpy (eV) |
| --- | --- | --- |
| CSCC(=O)[N-]c1cccc(C(C)(C)C)c1 | N | 15.000 |
| CS[CH-]C(=O)Nc1cccc(C(C)(C)C)c1 | C | 15.375 |

O=Cc1ccc(-c2ccccc2)[nH]1:

| ion formed | atom | deprotonation enthalpy (eV) |
| --- | --- | --- |
| O=Cc1ccc(-c2ccccc2)[n-]1 | N | 14.647 |

C=CCSCC(=O)O:

| ion formed | atom | deprotonation enthalpy (eV) |
| --- | --- | --- |
| C=CCSCC(=O)[O-] | O | 14.748 |
| C=CCS[CH-]C(=O)O | C | 15.360 |